Calculated heats of reaction (gas phase, 298.15 K, from a machine-learned potential, ±3 kJ/mol)

reaction	reaction enthalpy (kJ/mol)	ΔG (kJ/mol)
C=CCO[N+](=O)[O-] + C=CC=C -> O=[N+]([O-])OCC1CC=CCC1	-173	-112
O=C(CO)OCCc1ccccc1 + C -> CC(=O)OCCc1ccccc1 + CO	22	11
NC(=O)CC(=O)C=CCC(=O)O + CO -> COC(=O)CC=CC(=O)CC(N)=O + O	-22	-15